Isomers, calculated (gas phase, 298.15 K, from a machine-learned potential, ±0.2 kcal/mol)

C7H10O2S:

isomer: relative enthalpy (kcal/mol)
COC(=O)/C=C/[C@@H]1C[C@@H]1S: 0.0
COC(=O)/C=C\[C@@H]1C[C@H]1S: 0.6
COC(=O)/C=C/[C@@H]1C[C@H]1S: 0.6
COC(=O)/C=C\[C@@H]1C[C@@H]1S: 0.9

C14H22F3N3O2S:

CC(=O)N1CC[C@@H](OC(F)(F)F)C[C@@H]2CNC[C@]3(N)CCS[C@@]213: 0.0
CC(=O)N1CC[C@@H](OC(F)(F)F)C[C@@H]2CNC[C@@]3(N)CCS[C@]213: 2.3
CC(=O)N1CC[C@@H](OC(F)(F)F)C[C@@H]2CNC[C@]3(N)CCS[C@]213: 11.9
CC(=O)N1CC[C@@H](OC(F)(F)F)C[C@@H]2CNC[C@@]3(N)CCS[C@@]213: 19.5

C10H13NO2:

C=C(C)[C@@H]1C(=O)NC(=O)[C@H]1C1CC1: 0.0
C=C(C)[C@@H]1C(=O)NC(=O)[C@@H]1C1CC1: 1.5

C5H6F3NO3:

NC(=O)/C=C\[C@@H](O)OC(F)(F)F: 0.0
NC(=O)/C=C/[C@@H](O)OC(F)(F)F: 0.1